# Calculated reaction thermochemistry (isolated molecules, 298.15 K, from a machine-learned potential, ±0.7 kcal/mol)

reaction: heat of reaction (kcal/mol) | ΔG (kcal/mol)
Nc1ncccc1C(=O)O + nitric acid (O[N+](=O)[O-]) ⇌ Nc1nc([N+](=O)[O-])ccc1C(=O)O + water (O): -28.3 | -26.9
Nc1ncccc1C(=O)O + nitric acid (O[N+](=O)[O-]) ⇌ Nc1ncc([N+](=O)[O-])cc1C(=O)O + water (O): -29.7 | -28.1
Nc1ncccc1C(=O)O ⇌ 2-aminopyridine (Nc1ccccn1) + carbon dioxide (O=C=O): -0.5 | -11.2
Nc1ncccc1C(=O)O + methanol (CO) ⇌ COC(=O)c1cccnc1N + water (O): -4.8 | -3.7